**Electron affinities of radicals (computed, isolated molecules, 298.15 K, ±2 kJ/mol)**

radical: anion | electron affinity (kJ/mol)
CC(=O)NC1CC(C[NH])CO1: CC(=O)NC1CC(C[NH-])CO1 | 111.2
[CH2]C(=O)NC1CC(CN)CO1: [CH2-]C(=O)NC1CC(CN)CO1 | 179.1
C[Si](C)(C)c1cccnc1-c1ccc([NH])cc1: C[Si](C)(C)c1cccnc1-c1ccc([NH-])cc1 | 195.9
CS(=O)(=O)[CH]C=CC(N)=O: CS(=O)(=O)[CH-]C=CC(N)=O | 254.3
[CH2]S(=O)(=O)CC=CC(N)=O: [CH2-]S(=O)(=O)CC=CC(N)=O | 268.0
CC(=O)[N]C1CC(CN)CO1: CC(=O)[N-]C1CC(CN)CO1 | 282.8
[O]c1ccc2ccc(Cc3ccccc3)cc2n1: [O-]c1ccc2ccc(Cc3ccccc3)cc2n1 | 288.7
[S]c1ncc(Br)cn1: [S-]c1ncc(Br)cn1 | 292.6
CC(C)NC(=S)[N]OC(F)(F)F: CC(C)NC(=S)[N-]OC(F)(F)F | 297.4
[C]#CCCC(Cl)P(C)C: [C-]#CCCC(Cl)P(C)C | 300.1
CS(=O)(=O)CC=CC([NH])=O: CS(=O)(=O)CC=CC([NH-])=O | 329.6
CC(C)[N]C(=S)NOC(F)(F)F: CC(C)[N-]C(=S)NOC(F)(F)F | 334.1
NC(OCC1=N[N]C=N1)OC(F)(F)F: NC(OCc1nc[n-]n1)OC(F)(F)F | 376.6